Computed geometry and vibrations of CC[C@]1(S[C@H]2CCCc3[nH]nc(Cl)c32)C[C@@H]1Cl, C12H16Cl2N2S (gas phase, Å, at the energy minimum):

33
C12H16Cl2N2S
H 1.109 0.600 -3.862
C 0.404 -0.388 2.020
Cl 3.039 0.338 2.801
H 0.678 -2.513 2.706
H 2.281 -1.271 1.233
C -0.087 0.901 2.641
C 1.617 -0.279 -1.949
H 0.886 -1.234 3.999
C -0.616 -0.243 -2.959
N -2.859 -0.317 -3.219
H 1.050 1.739 -1.445
H 2.670 -0.081 -2.144
H 1.548 -1.269 -1.493
C -2.562 0.020 -1.977
C 0.840 -0.279 -3.271
C 1.062 0.753 -0.968
N -1.647 -0.472 -3.801
H -2.195 0.690 2.172
C 0.889 -1.482 2.947
C -0.372 0.425 -0.537
Cl -3.794 0.348 -0.839
H -1.852 1.771 3.527
H 0.086 1.727 1.947
S -0.477 -1.006 0.595
H 1.092 -1.158 -3.866
C -1.555 0.844 3.039
H -1.733 0.022 3.732
H -0.818 1.275 -0.020
C 1.865 -0.752 2.082
H -1.611 -0.736 -4.767
H 1.705 0.830 -0.092
H 0.530 1.111 3.515
C -1.174 0.087 -1.744

Vibrational wavenumbers, cm⁻¹: 22, 34, 60, 71, 84, 120, 151, 156, 170, 192, 216, 241, 255, 294, 322, 346, 352, 389, 408, 435, 456, 484, 502, 529, 549, 609, 664, 682, 693, 715, 743, 769, 789, 853, 877, 881, 910, 948, 950, 985, 991, 1021, 1032, 1067, 1069, 1091, 1093, 1114, 1122, 1160, 1170, 1192, 1204, 1217, 1249, 1268, 1286, 1297, 1304, 1314, 1342, 1369, 1378, 1381, 1388, 1419, 1434, 1440, 1475, 1483, 1491, 1498, 1499, 1501, 1514, 1545, 1630, 3022, 3028, 3035, 3039, 3047, 3063, 3078, 3084, 3097, 3101, 3115, 3124, 3138, 3202, 3234, 3680
Zero-point energy: 167.3 kcal/mol
Entropy at 298.15 K (vibrations below 60 cm^-1 counted as 60): 553.8 J/(mol K)
Rotational constants (GHz): 0.585, 0.230, 0.180